## Electron affinities of radicals (calculated, isolated molecules, 298.15 K, ±0.5 kcal/mol)

| radical | anion | electron affinity (kcal/mol) |
| --- | --- | --- |
| CC(C)(C)[CH]S(N)(=O)=O | CC(C)(C)[CH-]S(N)(=O)=O | 45.5 |
| [NH]C(=O)c1cocn1 | [NH-]C(=O)c1cocn1 | 70.3 |
| CC(C)(C)CS([NH])(=O)=O | CC(C)(C)CS([NH-])(=O)=O | 74.5 |